A relaxed molecule, calculated positions (bohr). Atoms in the order of the SMILES, hydrogens last

{"atoms": ["C", "O", "C", "S", "C", "O", "H", "H", "H", "H", "H", "H", "H", "H"],
 "positions": [[-2.669, 2.096, -1.596], [-1.43, -0.282, -1.661], [-1.506, -1.547, 0.68], [0.56, -0.215, 3.051], [3.495, -0.866, 1.41], [3.902, 0.646, -0.724], [-4.656, 1.855, -1.088], [-2.537, 2.885, -3.484], [-1.765, 3.362, -0.244], [-0.927, -3.484, 0.304], [-3.412, -1.534, 1.473], [3.5, -2.875, 0.932], [5.008, -0.488, 2.744], [2.442, 0.444, -1.793]]}

Bonds of each atom but hydrogen, with their lengths:
C1: O2 2.682, H7 2.065, H8 2.050, H9 2.061
O2: C1 2.682, C3 2.662
C3: O2 2.662, S4 3.415, H10 2.056, H11 2.064
S4: C3 3.415, C5 3.425
C5: S4 3.425, O6 2.647, H12 2.065, H13 2.052
O6: C5 2.647, H14 1.821

SMILES: COCSCO